Relaxed molecules: calculated positions (Å); atoms in the order of the SMILES, hydrogens last

## C#CC/C(S)=N/O

Angles: C1–C2–C3 180°, C2–C3–C4 113°, C3–C4–S5 116°, C3–C4–N6 116°, S5–C4–N6 127°, C4–N6–O7 112°

C4=N6 Z: S5 and O7 on the same side

atom x y z
C1 1.384 -1.861 -1.782
C2 0.475 -1.171 -1.398
C3 -0.621 -0.328 -0.924
C4 -0.255 0.468 0.300
S5 1.133 1.526 0.156
N6 -1.009 0.317 1.322
O7 -0.610 1.117 2.401
H8 2.187 -2.471 -2.116
H9 -1.487 -0.938 -0.671
H10 -0.914 0.361 -1.719
H11 0.973 2.090 1.358
H12 -1.256 0.889 3.073

## C#C/C=C/C=C\C=C/N

Angles: C1–C2–C3 179°, C2–C3–C4 123°, C3–C4–C5 123°, C4–C5–C6 126°, C5–C6–C7 127°, C6–C7–C8 124°, C7–C8–N9 127°

C3=C4 E: C2 and C5 on opposite sides
C5=C6 Z: C4 and C7 on the same side
C7=C8 Z: C6 and N9 on the same side

atom x y z
C1 2.883 -3.579 -1.660
C2 2.586 -2.668 -0.923
C3 2.271 -1.598 -0.044
C4 1.112 -0.908 -0.100
C5 0.813 0.184 0.792
C6 -0.327 0.915 0.787
C7 -1.463 0.731 -0.082
C8 -2.552 1.529 -0.088
N9 -2.782 2.618 0.736
H10 3.136 -4.376 -2.314
H11 3.014 -1.337 0.700
H12 0.385 -1.187 -0.851
H13 1.575 0.432 1.521
H14 -0.391 1.707 1.526
H15 -1.473 -0.101 -0.769
H16 -3.373 1.299 -0.751
H17 -1.971 3.056 1.135
H18 -3.443 3.286 0.386

## N[C@](O)(CBr)[N+](=O)[O-]

Angles: N1–C2–O3 109°, N1–C2–C4 109°, N1–C2–N6 111°, O3–C2–C4 115°, O3–C2–N6 107°, C4–C2–N6 106°, C2–C4–Br5 112°, C2–N6–O7 116°, C2–N6–O8 118°, O7–N6–O8 126°

atom x y z
N1 -0.354 0.752 -1.377
C2 -0.324 0.137 -0.107
O3 -1.596 0.072 0.383
C4 0.666 0.877 0.781
Br5 0.814 0.082 2.535
N6 0.217 -1.344 -0.213
O7 1.252 -1.490 -0.838
O8 -0.415 -2.223 0.345
H9 0.525 0.639 -1.861
H10 -1.111 0.380 -1.933
H11 -1.627 -0.642 1.032
H12 0.296 1.887 0.911
H13 1.657 0.876 0.341

## COC(CO)(C[Si](C)(C)C)OC

Angles: C1–O2–C3 116°, O2–C3–C4 103°, O2–C3–C6 113°, O2–C3–O11 111°, C4–C3–C6 113°, C4–C3–O11 112°, C6–C3–O11 106°, C3–C4–O5 111°, C3–C6–Si7 119°, C6–Si7–C8 106°, C6–Si7–C9 111°, C6–Si7–C10 112°, C8–Si7–C9 108°, C8–Si7–C10 109°, C9–Si7–C10 110°, C3–O11–C12 116°

atom x y z
C1 0.266 2.237 2.311
O2 -0.559 2.134 1.165
C3 -0.193 1.124 0.234
C4 -1.302 1.215 -0.809
O5 -2.554 0.854 -0.265
C6 -0.079 -0.249 0.875
Si7 0.094 -1.775 -0.223
C8 0.690 -3.142 0.905
C9 -1.551 -2.286 -0.947
C10 1.342 -1.514 -1.587
O11 1.075 1.390 -0.322
C12 1.219 2.642 -0.975
H13 1.321 2.244 2.035
H14 0.083 1.421 3.011
H15 0.012 3.179 2.788
H16 -1.092 0.527 -1.626
H17 -1.331 2.231 -1.208
H18 -2.683 1.420 0.500
H19 -0.953 -0.406 1.513
H20 0.797 -0.237 1.528
H21 1.661 -2.903 1.341
H22 0.791 -4.082 0.360
H23 -0.012 -3.310 1.724
H24 -1.952 -1.557 -1.650
H25 -2.296 -2.415 -0.160
H26 -1.446 -3.238 -1.471
H27 2.303 -1.199 -1.182
H28 1.019 -0.747 -2.292
H29 1.490 -2.442 -2.142
H30 0.782 2.628 -1.974
H31 2.288 2.817 -1.063
H32 0.767 3.445 -0.394

## O=[N+]([O-])c1ccc([C@@H]2C=C[C@H](F)C=C2)cc1

Angles: O1–N2–O3 125°, O1–N2–C4 118°, O3–N2–C4 118°, N2–C4–C5 119°, N2–C4–C16 119°, C5–C4–C16 122°, C4–C5–C6 118°, C5–C6–C7 121°, C6–C7–C8 121°, C6–C7–C15 119°, C8–C7–C15 120°, C7–C8–C9 110°, C7–C8–C14 110°, C9–C8–C14 112°, C8–C9–C10 124°, C9–C10–C11 123°, C10–C11–F12 108°, C10–C11–C13 114°, F12–C11–C13 108°, C11–C13–C14 123°, C8–C14–C13 124°, C7–C15–C16 121°, C4–C16–C15 118°

C11 [C@H]: H22, F12, C13 anticlockwise seen from C10

atom x y z
O1 -0.004 0.432 5.022
N2 -0.454 -0.548 4.447
O3 -0.944 -1.519 5.005
C4 -0.400 -0.561 2.980
C5 -0.890 -1.666 2.305
C6 -0.833 -1.669 0.917
C7 -0.296 -0.588 0.222
C8 -0.227 -0.589 -1.295
C9 1.203 -0.537 -1.746
C10 1.689 0.398 -2.562
C11 0.854 1.490 -3.136
F12 1.425 2.722 -2.768
C13 -0.561 1.471 -2.670
C14 -1.046 0.537 -1.853
C15 0.189 0.511 0.935
C16 0.140 0.534 2.319
H17 -1.301 -2.493 2.861
H18 -1.211 -2.522 0.370
H19 -0.664 -1.535 -1.633
H20 1.858 -1.306 -1.357
H21 2.735 0.395 -2.839
H22 0.899 1.474 -4.227
H23 -1.195 2.270 -3.030
H24 -2.083 0.576 -1.546
H25 0.608 1.351 0.396
H26 0.510 1.371 2.889

## C=C[C@H](OC/C=C/OC(C)=O)c1cccs1

Angles: C1–C2–C3 123°, C2–C3–O4 107°, C2–C3–C12 113°, O4–C3–C12 111°, C3–O4–C5 113°, O4–C5–C6 113°, C5–C6–C7 123°, C6–C7–O8 120°, C7–O8–C9 116°, O8–C9–C10 110°, O8–C9–O11 124°, C10–C9–O11 126°, C3–C12–C13 128°, C3–C12–S16 121°, C13–C12–S16 111°, C12–C13–C14 113°, C13–C14–C15 112°, C14–C15–S16 112°, C12–S16–C15 92°

C3 [C@H]: H20, O4, C12 anticlockwise seen from C2
C6=C7 E: C5 and O8 on opposite sides

atom x y z
C1 1.934 -1.958 -0.408
C2 2.028 -1.001 0.512
C3 0.867 -0.138 0.900
O4 1.185 1.189 0.481
C5 0.058 2.040 0.436
C6 -0.779 1.834 -0.792
C7 -0.409 1.032 -1.780
O8 -1.208 0.910 -2.908
C9 -1.115 -0.269 -3.574
C10 -1.940 -0.229 -4.822
O11 -0.455 -1.197 -3.193
C12 0.580 -0.182 2.373
C13 -0.400 -0.883 3.018
C14 -0.345 -0.739 4.431
C15 0.675 0.077 4.827
S16 1.571 0.668 3.493
H17 1.004 -2.148 -0.928
H18 2.787 -2.565 -0.674
H19 2.965 -0.797 1.018
H20 -0.026 -0.496 0.377
H21 0.446 3.060 0.463
H22 -0.560 1.906 1.331
H23 -1.722 2.364 -0.855
H24 0.503 0.457 -1.793
H25 -1.537 0.524 -5.496
H26 -1.923 -1.201 -5.299
H27 -2.961 0.058 -4.580
H28 -1.129 -1.484 2.494
H29 -1.033 -1.208 5.117
H30 0.938 0.373 5.829